Enthalpies of isomers, calculated (isolated molecules, 298.15 K, ±1.3 kJ/mol)

**C8H17NO2S2**

isomer: ΔH relative to the lowest isomer listed (kJ/mol)
CS[C@H]1CCC[C@@H](S(N)(=O)=O)CC1: 0
CC(C)(C)[C@H]1C[C@@H](S(N)(=O)=O)[C@@H]1S: 40
CS(=O)(=O)[C@H]1C[C@@H](CN)CC[C@@H]1S: 9
CN[C@H]1[C@@H](S)CCC[C@@H]1S(C)(=O)=O: 26

**C15H23N5O2**

CC(=O)N[C@H]1[C@H](C)O[C@H](C)[C@H]2C[C@@]12N(C)c1ncc(N)cn1: 0
CC(=O)N[C@H]1[C@H](C)O[C@H](C)[C@H]2C[C@]12N(C)c1ncc(N)cn1: 178
CC(=O)N[C@H]1[C@H](C)O[C@@H](C)[C@@H]2C[C@]21N(C)c1ncc(N)cn1: 184
CC(=O)N[C@H]1[C@H](C)O[C@H](C)[C@@H]2C[C@]21N(C)c1ncc(N)cn1: 194

**C16H32N4OS**

CCCC(=O)N[C@]1(NC)CCC[C@@H]2[C@H](CCC[C@H]2NN)CS1: 17
CCCC(=O)N[C@]1(NC)CCC[C@H]2[C@@H](CCC[C@@H]2NN)CS1: 16
CCCC(=O)N[C@]1(NC)CCC[C@H]2[C@@H](CCC[C@H]2NN)CS1: 0
CCCC(=O)N[C@]1(NC)CCC[C@H]2[C@H](CCC[C@H]2NN)CS1: 16